Computed bonds broken and formed (gas phase, 298.15 K, bond dissociation enthalpies in kJ/mol, ±2 kJ/mol)

NC(N)C(=O)OCC=O + hydrogen fluoride (F) -> NF + NCC(=O)OCC=O: ΔH 229.3 kJ/mol
  broken: N-C in NC(N)C(=O)OCC=O 287.1, F-H in hydrogen fluoride (F) 570.3
  formed: N-F in NF 291.8, C-H in NCC(=O)OCC=O 336.3

COc1ccc(F)nn1 + hydrogen ([H][H]) -> methanol (CO) + Fc1cccnn1: ΔH -21.0 kJ/mol
  broken: O-C in COc1ccc(F)nn1 442.5, H-H in hydrogen ([H][H]) 435.4
  formed: O-H in methanol (CO) 438.1, C-H in Fc1cccnn1 460.8